Bond dissociation enthalpies (calculated, gas phase, 298.15 K, ±0.4 kcal/mol)

**COc1ncco1**

| bond | radicals formed | bond dissociation enthalpy (kcal/mol) |
| --- | --- | --- |
| C-H | COc1nc[c]o1 + [H] (hydrogen atom) | 121.9 |
| C-H | COc1n[c]co1 + [H] (hydrogen atom) | 119.0 |
| C-O | C[O] (methoxy radical) + [c]1ncco1 | 112.9 |
| C-H | [CH2]Oc1ncco1 + [H] (hydrogen atom) | 99.9 |
| C-O | [CH3] (methyl radical) + [O]c1ncco1 | 56.5 |

**C=CC(CCO)OC#N**

| bond | radicals formed | bond dissociation enthalpy (kcal/mol) |
| --- | --- | --- |
| C-H | [CH]=CC(CCO)OC#N + [H] (hydrogen atom) | 112.2 |
| C-O | C=CC([O])CCO + [C]#N | 110.5 |
| C-H | C=[C]C(CCO)OC#N + [H] (hydrogen atom) | 110.4 |
| O-H | C=CC(CC[O])OC#N + [H] (hydrogen atom) | 105.8 |
| C-C | [CH]=C (vinyl radical) + N#CO[CH]CCO | 102.7 |
| C-H | C=CC([CH]CO)OC#N + [H] (hydrogen atom) | 101.5 |
| C-H | C=CC(C[CH]O)OC#N + [H] (hydrogen atom) | 95.3 |
| C-O | [CH2]CC(C=C)OC#N + [OH] (hydroxyl radical) | 95.1 |
| C-C | [CH2]C(C=C)OC#N + [CH2]O | 89.1 |
| C-H | C=C[C](CCO)OC#N + [H] (hydrogen atom) | 86.0 |
| C-C | C=C[CH]OC#N + [CH2]CO | 79.2 |
| C-O | C=C[CH]CCO + N#C[O] | 55.5 |

**CC(F)N(C)C**

| bond | radicals formed | bond dissociation enthalpy (kcal/mol) |
| --- | --- | --- |
| C-F | C[CH]N(C)C + [F] (fluorine atom) | 113.6 |
| C-H | [CH2]C(F)N(C)C + [H] (hydrogen atom) | 102.6 |
| C-H | C[C](F)N(C)C + [H] (hydrogen atom) | 97.2 |
| C-H | [CH2]N(C)C(C)F + [H] (hydrogen atom) | 94.2 |
| C-C | [CH3] (methyl radical) + CN(C)[CH]F | 90.1 |
| C-N | C[CH]F + C[N]C | 86.4 |
| C-N | C[N]C(C)F + [CH3] (methyl radical) | 81.3 |